Calculated reaction energies (gas phase, 298.15 K, machine-learned potential, ±2 kJ/mol)

| reaction | type | reaction enthalpy (kJ/mol) | ΔG (kJ/mol) |
| --- | --- | --- | --- |
| FCCN=C=S + C -> CCF + CN=C=S | exchange of groups with methane | 9.3 | -0.7 |
| FCCN=C=S + ClCl -> FC(Cl)CN=C=S + Cl | chlorination of a saturated carbon | -125.6 | -121.8 |
| N#CC1CCN(N)CC1 + C -> C#N + CC1CCN(N)CC1 | exchange of groups with methane | 37.7 | 36.7 |
| N#CC1CCN(N)CC1 + O -> NC(=O)C1CCN(N)CC1 | addition of water to the C≡N bond | -69.5 | -24.5 |